# Acidities of O=CC(O)C(O)F (computed, gas phase, 298.15 K, from a machine-learned potential, ±0.4 kcal/mol)

ion formed: atom; deprotonation enthalpy (kcal/mol)
- O=CC(O)C([O-])F: O; 338.6
- O=C[C-](O)C(O)F: C; 345.1